Tautomers (computed, isolated molecules, 298.15 K, ±0.4 to 0.9 kcal/mol)

| tautomer A | tautomer B | ΔH (A to B) (kcal/mol) | ΔG (A to B) (kcal/mol) |
| --- | --- | --- | --- |
| NC(O)=COC(=O)C(N)O | NC(=O)COC(=O)C(N)O | -25.9 | -25.2 |
| N=C(O)COC(O)C(N)=O | NC(=O)COC(=O)C(N)O | -10.5 | -10.3 |
| N=C(O)COC(=O)C(N)O | NC(=O)COC(=O)C(N)O | -12.8 | -12.9 |
| N=C(O)C(O)OC=C(N)O | NC(=O)COC(=O)C(N)O | -36.6 | -36.6 |
| CC#CCOCC=S | CC#CCOC=CS | -4.9 | -5.5 |
| N#CCC(O)=CC=CC=O | N#CCC(=O)C=CCC=O | -3.2 | -3.6 |
| N#CC=C(O)CC=CC=O | N#CCC(=O)C=CCC=O | -2.0 | -2.4 |
| N#CCC(=O)C=CC=CO | N#CCC(=O)C=CCC=O | -1.3 | -1.5 |
| N#CC=C(O)C=CCC=O | N#CCC(=O)C=CCC=O | -1.9 | -2.2 |
| OC=CN=C(O)OCC(F)(F)F | O=CCNC(=O)OCC(F)(F)F | -22.6 | -23.1 |
| O=C(NC=CO)OCC(F)(F)F | O=CCNC(=O)OCC(F)(F)F | -5.2 | -6.1 |
| O=CCN=C(O)OCC(F)(F)F | O=CCNC(=O)OCC(F)(F)F | -20.0 | -20.4 |
| OCCc1ccccc1C(O)=C1CCC2CNCNC2CC1 | O=C(c1ccccc1CCO)C1CCC2CNCNC2CC1 | -8.4 | -7.5 |
| C=Cc1nc(C(=C)O)co1 | C=Cc1nc(C(C)=O)co1 | -10.8 | -11.5 |
| C=c1cccc(O)c1=C(O)OC | COC(=O)c1c(C)cccc1O | -49.8 | -49.2 |
| COC(=O)C1=C(C)CC=CC1=O | COC(=O)c1c(C)cccc1O | -22.6 | -20.7 |
| C=C1C=CCC(O)=C1C(=O)OC | COC(=O)c1c(C)cccc1O | -23.5 | -23.3 |
| COC(=O)C1=C(C)C=CCC1=O | COC(=O)c1c(C)cccc1O | -23.9 | -21.9 |
| C=C(O)OC1CC=CCC1 | CC(=O)OC1CC=CCC1 | -26.3 | -27.0 |